Electron affinities of radicals (calculated, gas phase, 298.15 K, from a machine-learned potential, ±0.02 eV)

radical: anion | electron affinity (eV)
- [NH]C(=O)CC(=O)CC(F)(F)F: [NH-]C(=O)CC(=O)CC(F)(F)F | 3.560
- NC(=O)[CH]C(=O)CC(F)(F)F: NC(=O)[CH-]C(=O)CC(F)(F)F | 3.203
- NC(=O)CC(=O)[CH]C(F)(F)F: NC(=O)CC(=O)[CH-]C(F)(F)F | 3.363
- [NH]C(=O)CC(=O)CC1CCC1: [NH-]C(=O)CC(=O)CC1CCC1 | 3.245
- NC(=O)[CH]C(=O)CC1CCC1: NC(=O)[CH-]C(=O)CC1CCC1 | 2.850
- NC(=O)CC(=O)[CH]C1CCC1: NC(=O)CC(=O)[CH-]C1CCC1 | 2.413